# Geometry and vibrations of O=C(O)[C@H]1CC[C@H]2N[C@](Cl)(C(=O)Oc3ncsn3)CC[C@H]2O1, C12H14ClN3O5S, computed (isolated molecules, Å, at the energy minimum)

36
O=C(O)[C@H]1CC[C@H]2N[C@](Cl)(C(=O)Oc3ncsn3)CC[C@H]2O1
O -2.0002 1.4370 4.9496
C -1.6598 1.9669 3.9240
O -2.2482 3.0649 3.4322
C -0.4834 1.4961 3.0937
C -0.2627 0.0010 3.2304
C 0.9504 -0.3865 2.3966
C 0.8273 0.1085 0.9609
N -0.1701 -0.6839 0.2595
C -0.4469 -0.3586 -1.0834
Cl -2.2674 -0.1404 -1.3354
C -0.1249 -1.5374 -1.9955
O 0.1652 -2.6327 -1.6121
O -0.1840 -1.1871 -3.3062
C 0.1704 -2.1753 -4.1816
N 1.4881 -2.3611 -4.4506
C 1.5620 -3.3131 -5.3444
S 0.0276 -3.9054 -5.7920
N -0.7538 -2.8770 -4.7761
C 0.2470 0.9234 -1.5199
C 0.0355 2.0237 -0.4897
C 0.4285 1.5838 0.9245
O -0.6934 1.8598 1.7496
H -2.9564 3.2836 4.0516
H 0.3964 2.0319 3.4874
H -1.1553 -0.5124 2.8740
H -0.1187 -0.2555 4.2779
H 1.0980 -1.4679 2.4013
H 1.8497 0.0566 2.8325
H 1.8164 0.0349 0.4862
H -0.0626 -1.6805 0.3862
H 2.4904 -3.6790 -5.7534
H -0.1291 1.2202 -2.4944
H 1.3115 0.6988 -1.6347
H -1.0208 2.2873 -0.4587
H 0.5877 2.9135 -0.7858
H 1.2856 2.1619 1.2959

Frequencies (harmonic, cm-1): 6, 12, 22, 34, 40, 68, 94, 105, 142, 151, 164, 179, 200, 267, 299, 321, 338, 344, 358, 375, 409, 442, 456, 470, 490, 512, 517, 548, 582, 602, 621, 648, 650, 696, 712, 730, 741, 776, 819, 834, 852, 860, 867, 877, 901, 905, 928, 955, 966, 994, 1008, 1045, 1050, 1080, 1101, 1107, 1124, 1156, 1168, 1200, 1223, 1240, 1243, 1250, 1258, 1262, 1310, 1320, 1331, 1339, 1344, 1355, 1369, 1385, 1389, 1395, 1400, 1415, 1424, 1442, 1481, 1488, 1491, 1494, 1532, 1534, 1811, 1820, 2940, 2951, 2978, 3033, 3035, 3068, 3072, 3081, 3123, 3129, 3139, 3238, 3558, 3766
Zero-point energy: 714 kJ/mol
Entropy at 298.15 K (vibrations below 60 cm^-1 counted as 60): 608.5 J/(mol K)
Rotational constants (GHz): 0.764, 0.098, 0.096